Calculated positions (Å), molecules relaxed and distorted. Atoms in the order of the SMILES, hydrogens last

**NC/C=C/C=C/S**

6.63 eV higher:
atom x y z
N1 0.38 1.20 2.63
C2 1.04 1.12 1.62
C3 0.51 0.03 0.71
C4 0.07 0.03 -0.42
C5 -0.29 -0.91 -1.30
C6 -0.65 -0.86 -2.63
S7 -1.32 -2.17 -3.48
H8 -0.90 1.31 2.63
H9 0.46 1.99 3.46
H10 0.66 2.05 0.96
H11 2.00 1.15 1.85
H12 0.64 -0.89 1.07
H13 -0.15 1.04 -0.90
H14 -0.27 -1.95 -0.82
H15 -0.93 0.00 -2.83
H16 -0.99 -3.38 -2.71

Relaxed:
atom x y z
N1 0.17 1.19 2.86
C2 0.91 1.22 1.59
C3 0.52 0.04 0.76
C4 0.05 0.12 -0.49
C5 -0.33 -1.02 -1.29
C6 -0.80 -0.91 -2.54
S7 -1.29 -2.21 -3.60
H8 -0.82 1.33 2.68
H9 0.47 1.95 3.46
H10 0.76 2.13 1.01
H11 1.97 1.16 1.84
H12 0.62 -0.93 1.24
H13 -0.06 1.10 -0.94
H14 -0.22 -2.00 -0.83
H15 -0.90 0.06 -3.00
H16 -1.04 -3.21 -2.75

**N#Cc1ccc(-c2ccc(C(F)F)cc2)cc1**

5.30 eV higher:
atom x y z
N1 4.19 -4.65 -1.80
C2 3.30 -3.72 -1.65
C3 2.63 -2.84 -1.15
C4 2.24 -1.83 -1.99
C5 1.36 -0.67 -1.53
C6 0.79 -0.86 -0.34
C7 -0.15 0.18 0.09
C8 0.22 1.50 -0.17
C9 -0.85 2.57 0.15
C10 -1.96 2.25 1.01
C11 -2.96 3.19 1.43
F12 -4.24 2.85 1.12
F13 -2.79 4.37 0.67
C14 -2.25 0.86 1.05
C15 -1.41 -0.01 0.70
C16 1.03 -1.95 0.45
C17 1.83 -2.98 0.11
H18 2.70 -1.58 -2.91
H19 1.25 0.11 -2.19
H20 1.02 1.96 -0.58
H21 -0.66 3.68 0.16
H22 -2.85 3.59 2.47
H23 -3.07 0.64 1.68
H24 -1.53 -1.11 0.94
H25 0.38 -2.03 1.40
H26 2.06 -3.81 0.79

Relaxed:
atom x y z
N1 4.19 -4.64 -1.90
C2 3.44 -3.82 -1.56
C3 2.52 -2.80 -1.14
C4 2.28 -1.70 -1.96
C5 1.40 -0.71 -1.55
C6 0.73 -0.81 -0.32
C7 -0.21 0.24 0.11
C8 0.06 1.59 -0.14
C9 -0.82 2.58 0.26
C10 -2.00 2.23 0.91
C11 -2.95 3.30 1.38
F12 -4.24 2.88 1.24
F13 -2.80 4.43 0.65
C14 -2.29 0.90 1.17
C15 -1.40 -0.09 0.77
C16 0.97 -1.93 0.48
C17 1.86 -2.92 0.08
H18 2.79 -1.62 -2.91
H19 1.20 0.13 -2.20
H20 0.99 1.86 -0.63
H21 -0.60 3.62 0.07
H22 -2.81 3.56 2.43
H23 -3.21 0.63 1.65
H24 -1.64 -1.13 0.94
H25 0.48 -2.01 1.44
H26 2.05 -3.77 0.72

**C=C[C@H](N/C=C/C(C)=O)C(N)=O**

1.52 eV higher:
atom x y z
C1 0.44 -2.51 0.97
C2 1.04 -1.37 1.07
C3 0.29 -0.07 1.32
N4 0.56 0.93 0.44
C5 0.08 0.96 -0.81
C6 -0.65 0.13 -1.45
C7 -1.18 0.22 -2.81
C8 -0.94 1.50 -3.52
O9 -1.90 -0.66 -3.31
C10 0.60 0.47 2.73
N11 0.44 -0.48 3.69
O12 0.86 1.56 2.85
H13 1.07 -3.45 0.77
H14 -0.59 -2.67 0.87
H15 2.07 -1.26 0.96
H16 -0.83 -0.37 1.26
H17 0.80 1.76 0.90
H18 0.22 1.99 -1.32
H19 -0.88 -0.84 -0.98
H20 0.05 1.70 -3.73
H21 -1.33 2.45 -3.04
H22 -1.42 1.45 -4.55
H23 0.64 -0.17 4.67
H24 0.44 -1.49 3.44

Relaxed:
atom x y z
C1 0.48 -2.55 0.88
C2 1.05 -1.35 1.03
C3 0.28 -0.09 1.30
N4 0.61 0.97 0.38
C5 0.05 1.04 -0.86
C6 -0.67 0.08 -1.48
C7 -1.22 0.24 -2.82
C8 -0.98 1.53 -3.57
O9 -1.87 -0.65 -3.33
C10 0.57 0.44 2.71
N11 0.47 -0.47 3.70
O12 0.83 1.62 2.91
H13 1.07 -3.44 0.69
H14 -0.60 -2.66 0.92
H15 2.13 -1.24 0.95
H16 -0.79 -0.32 1.26
H17 0.86 1.83 0.85
H18 0.24 1.98 -1.36
H19 -0.86 -0.88 -1.01
H20 0.09 1.70 -3.72
H21 -1.37 2.39 -3.02
H22 -1.47 1.47 -4.53
H23 0.69 -0.19 4.63
H24 0.42 -1.45 3.48

**CO[C@](O)(CC#N)CC1CCC1**

Relaxed:
atom x y z
C1 2.35 0.72 1.33
O2 1.78 -0.48 0.81
C3 0.44 -0.71 1.16
O4 0.28 -0.82 2.55
C5 0.10 -2.03 0.46
C6 0.85 -3.13 1.07
N7 1.43 -3.97 1.61
C8 -0.49 0.41 0.72
C9 -0.42 0.77 -0.75
C10 -1.25 1.99 -1.22
C11 -1.53 1.24 -2.54
C12 -1.19 -0.08 -1.80
H13 3.42 0.63 1.19
H14 1.98 1.59 0.80
H15 2.13 0.82 2.40
H16 0.83 -1.54 2.86
H17 0.34 -1.97 -0.59
H18 -0.97 -2.24 0.57
H19 -0.25 1.29 1.32
H20 -1.51 0.13 0.99
H21 0.62 0.88 -1.07
H22 -0.74 2.95 -1.27
H23 -2.15 2.09 -0.62
H24 -2.52 1.34 -2.98
H25 -0.78 1.47 -3.29
H26 -0.65 -0.84 -2.35
H27 -2.08 -0.52 -1.36

6.05 eV higher:
atom x y z
C1 2.23 0.71 1.41
O2 1.94 -0.61 0.67
C3 0.46 -0.72 1.18
O4 0.15 -0.82 2.55
C5 0.11 -2.15 0.55
C6 0.92 -3.13 0.92
N7 1.34 -3.97 1.67
C8 -0.39 0.37 0.68
C9 -0.45 0.69 -0.77
C10 -1.29 2.00 -1.21
C11 -1.68 1.29 -2.59
C12 -1.27 -0.11 -1.82
H13 3.43 0.79 1.10
H14 1.93 1.66 0.88
H15 2.14 0.72 2.38
H16 0.70 -1.59 2.82
H17 0.34 -1.98 -0.71
H18 -0.92 -2.24 0.51
H19 -0.31 1.20 1.21
H20 -1.55 0.19 1.06
H21 0.58 0.96 -1.10
H22 -0.79 2.86 -1.39
H23 -2.12 1.99 -0.59
H24 -2.46 1.44 -2.96
H25 -0.72 1.34 -3.32
H26 -0.61 -0.87 -2.36
H27 -2.17 -0.49 -1.40

**OCCC[C@H](O)CF**

0.82 eV higher:
atom x y z
O1 1.65 -1.26 -0.18
C2 1.56 -0.78 1.11
C3 1.13 0.65 0.85
C4 -0.34 0.83 0.50
C5 -0.83 -0.03 -0.67
O6 0.01 0.10 -1.81
C7 -2.20 0.40 -1.14
F8 -3.10 0.31 -0.09
H9 1.92 -2.36 0.01
H10 2.52 -0.80 1.64
H11 0.82 -1.30 1.73
H12 1.76 1.05 0.06
H13 1.34 1.23 1.75
H14 -0.97 0.61 1.36
H15 -0.51 1.88 0.24
H16 -0.88 -1.07 -0.36
H17 0.78 -0.44 -1.63
H18 -2.55 -0.25 -1.94
H19 -2.17 1.43 -1.49

Relaxed:
atom x y z
O1 1.69 -1.45 -0.15
C2 1.56 -0.78 1.11
C3 1.13 0.65 0.85
C4 -0.34 0.83 0.50
C5 -0.83 -0.03 -0.67
O6 0.01 0.10 -1.81
C7 -2.20 0.40 -1.14
F8 -3.10 0.31 -0.09
H9 1.92 -2.36 0.01
H10 2.52 -0.80 1.64
H11 0.82 -1.30 1.73
H12 1.76 1.05 0.06
H13 1.34 1.23 1.75
H14 -0.97 0.61 1.36
H15 -0.51 1.88 0.24
H16 -0.88 -1.07 -0.36
H17 0.78 -0.44 -1.63
H18 -2.55 -0.25 -1.94
H19 -2.17 1.43 -1.49

**O=C(O)/C(=C\B(O)O)C1CC1**

Relaxed:
atom x y z
O1 -1.64 -0.19 -1.93
C2 -0.99 -0.82 -1.15
O3 -0.85 -2.16 -1.20
C4 -0.30 -0.22 0.04
C5 1.03 -0.26 0.18
B6 2.05 -0.87 -0.84
O7 3.30 -1.26 -0.46
O8 1.71 -0.99 -2.15
C9 -1.24 0.45 0.98
C10 -0.78 1.50 1.94
C11 -1.58 1.90 0.74
H12 -1.31 -2.43 -2.01
H13 1.43 0.20 1.08
H14 3.47 -1.17 0.48
H15 2.42 -1.39 -2.66
H16 -2.07 -0.17 1.30
H17 0.27 1.76 1.95
H18 -1.25 1.52 2.91
H19 -1.07 2.39 -0.07
H20 -2.61 2.20 0.89

1.53 eV higher:
atom x y z
O1 -1.64 -0.19 -1.93
C2 -0.99 -0.82 -1.15
O3 -0.71 -2.07 -0.96
C4 -0.30 -0.22 0.04
C5 1.03 -0.26 0.18
B6 2.05 -0.87 -0.84
O7 3.30 -1.26 -0.46
O8 1.71 -0.99 -2.15
C9 -1.24 0.45 0.98
C10 -0.78 1.50 1.94
C11 -1.58 1.90 0.74
H12 -1.31 -2.43 -2.01
H13 1.43 0.20 1.08
H14 3.47 -1.17 0.48
H15 2.42 -1.39 -2.66
H16 -2.07 -0.17 1.30
H17 0.27 1.76 1.95
H18 -1.25 1.52 2.91
H19 -1.07 2.39 -0.07
H20 -2.61 2.20 0.89

**C[S@](=O)[C@H](O)[C@@H](O)CCCO**

Relaxed:
atom x y z
C1 -0.48 1.84 -1.58
S2 -1.21 2.23 0.01
O3 -0.96 3.69 0.23
C4 0.10 1.51 1.10
O5 1.21 2.36 1.01
C6 0.53 0.10 0.76
O7 1.52 -0.32 1.68
C8 -0.62 -0.88 0.84
C9 -0.22 -2.30 0.46
C10 0.37 -2.40 -0.93
O11 -0.44 -1.77 -1.93
H12 0.56 2.16 -1.58
H13 -0.58 0.78 -1.79
H14 -1.05 2.42 -2.31
H15 -0.35 1.54 2.10
H16 0.84 3.26 0.92
H17 0.95 0.11 -0.25
H18 2.20 0.37 1.70
H19 -1.01 -0.87 1.86
H20 -1.42 -0.54 0.18
H21 0.51 -2.69 1.17
H22 -1.10 -2.95 0.53
H23 0.55 -3.45 -1.19
H24 1.33 -1.89 -0.98
H25 -1.24 -2.29 -2.02

1.62 eV higher:
atom x y z
C1 -0.49 1.84 -1.51
S2 -1.20 2.18 0.00
O3 -0.98 3.65 0.27
C4 0.07 1.55 1.08
O5 1.19 2.46 0.96
C6 0.50 0.07 0.73
O7 1.54 -0.29 1.71
C8 -0.65 -0.88 0.82
C9 -0.17 -2.32 0.44
C10 0.40 -2.32 -1.01
O11 -0.43 -1.84 -1.91
H12 0.56 2.24 -1.55
H13 -0.55 0.79 -1.79
H14 -1.02 2.40 -2.35
H15 -0.31 1.50 2.14
H16 0.79 3.32 1.03
H17 1.06 0.14 -0.24
H18 2.16 0.41 1.64
H19 -0.98 -0.92 1.84
H20 -1.44 -0.53 0.09
H21 0.60 -2.75 1.14
H22 -1.07 -2.94 0.59
H23 0.48 -3.43 -1.21
H24 1.32 -1.93 -0.93
H25 -1.18 -2.28 -1.92